Bond strengths, calculated (gas phase, 298.15 K, machine-learned potential, ±2 kJ/mol)

O=CC1CC(=O)N(C(F)(F)F)C1:

bond,radicals formed,bond dissociation enthalpy (kJ/mol)
C-F,O=CC1CC(=O)N([C](F)F)C1 + fluorine atom ([F]),523
C-N,O=CC1C[N]C(=O)C1 + F[C](F)F,423
C-H,O=CC1[CH]C(=O)N(C(F)(F)F)C1 + hydrogen atom ([H]),399
C-H,O=CC1[CH]N(C(F)(F)F)C(=O)C1 + hydrogen atom ([H]),396
C-H,O=[C]C1CC(=O)N(C(F)(F)F)C1 + hydrogen atom ([H]),377
C-H,O=C[C]1CC(=O)N(C(F)(F)F)C1 + hydrogen atom ([H]),369
C-C,formyl radical ([CH]=O) + O=C1C[CH]CN1C(F)(F)F,335

CC(=O)OCCCCN=[N+]=[N-]:

bond,radicals formed,bond dissociation enthalpy (kJ/mol)
C-O,acetyl radical (C[C]=O) + [N-]=[N+]=NCCCC[O],421
C-H,CC(=O)OC[CH]CCN=[N+]=[N-] + hydrogen atom ([H]),418
C-H,CC(=O)OCC[CH]CN=[N+]=[N-] + hydrogen atom ([H]),417
C-H,[CH2]C(=O)OCCCCN=[N+]=[N-] + hydrogen atom ([H]),413
C-H,CC(=O)O[CH]CCCN=[N+]=[N-] + hydrogen atom ([H]),408
C-C,methyl radical ([CH3]) + [N-]=[N+]=NCCCCO[C]=O,395
C-C,[CH2]COC(C)=O + [CH2]CN=[N+]=[N-],384
C-H,CC(=O)OCCC[CH]N=[N+]=[N-] + hydrogen atom ([H]),382
C-C,[CH2]OC(C)=O + [CH2]CCN=[N+]=[N-],377
C-O,CC([O])=O + [CH2]CCCN=[N+]=[N-],375
C-C,[CH2]CCOC(C)=O + [CH2]N=[N+]=[N-],343
C-N,[CH2]CCCOC(C)=O + [N]=[N+]=[N-],305

CC(=O)Oc1c[nH]c(F)n1:

bond,radicals formed,bond dissociation enthalpy (kJ/mol)
C-F,CC(=O)Oc1c[nH][c]n1 + fluorine atom ([F]),542
C-H,CC(=O)Oc1[c][nH]c(F)n1 + hydrogen atom ([H]),511
C-O,CC([O])=O + Fc1n[c]c[nH]1,443
C-H,[CH2]C(=O)Oc1c[nH]c(F)n1 + hydrogen atom ([H]),410
C-C,methyl radical ([CH3]) + O=[C]Oc1c[nH]c(F)n1,403
N-H,CC(=O)OC1=C[N]C(F)=N1 + hydrogen atom ([H]),361
C-O,acetyl radical (C[C]=O) + [O]c1c[nH]c(F)n1,289